Proton affinities of CC(=O)CC1CC1 (computed, gas phase, 298.15 K, ±0.4 kcal/mol):

{"ion_formed": "CC(=[OH+])CC1CC1", "atom": "O", "proton_affinity_kcal_per_mol": 203.8}